Calculated bonds broken and formed (gas phase, 298.15 K, bond dissociation enthalpies in kJ/mol, machine-learned potential, ±1.8 kJ/mol)

CC(=O)CCCl + hydrogen ([H][H]) -> acetaldehyde (CC=O) + chloroethane (CCCl); broken C-C in CC(=O)CCCl 347.5, H-H in hydrogen ([H][H]) 435.4; formed C-H in acetaldehyde (CC=O) 372.9, C-H in chloroethane (CCCl) 424.7; ΔH 782.9 - 797.6 = -14.7 kJ/mol